Effects of one substituent, calculated (gas phase, 298.15 K, from a machine-learned potential, ±0.02 eV)

Bond dissociation enthalpy

substituent: molecule | product | bond dissociation enthalpy (eV)
- methyl: Cc1cccc(OCC#N)c1 | Cc1c[c]cc(OCC#N)c1 + [H] | 4.889
- cyano: N#CCOc1cccc(C#N)c1 | N#CCOc1c[c]cc(C#N)c1 + [H] | 4.927
- bromo: N#CCOc1cccc(Br)c1 | N#CCOc1c[c]cc(Br)c1 + [H] | 4.901
- acetamido: CC(=O)Nc1cccc(OCC#N)c1 | CC(=O)Nc1c[c]cc(OCC#N)c1 + [H] | 4.905
- amino: N#CCOc1cccc(N)c1 | N#CCOc1c[c]cc(N)c1 + [H] | 4.891
- ethynyl: C#Cc1cccc(OCC#N)c1 | C#Cc1c[c]cc(OCC#N)c1 + [H] | 4.910
- vinyl: C=Cc1cccc(OCC#N)c1 | C=Cc1c[c]cc(OCC#N)c1 + [H] | 4.899
- cyclopropyl: N#CCOc1cccc(C2CC2)c1 | N#CCOc1c[c]cc(C2CC2)c1 + [H] | 4.890

Imine formation with methylamine with CN

substituent: molecule | product | reaction enthalpy (eV)
- fluoromethyl: O=C(CO)C(O)CF | CN=C(CO)C(O)CF + O | -0.035
- chloromethyl: O=C(CO)C(O)CCl | CN=C(CO)C(O)CCl + O | -0.031
- 4-methylphenyl: Cc1ccc(C(O)C(=O)CO)cc1 | CN=C(CO)C(O)c1ccc(C)cc1 + O | -0.003
- 4-fluorophenyl: O=C(CO)C(O)c1ccc(F)cc1 | CN=C(CO)C(O)c1ccc(F)cc1 + O | -0.008
- trifluoromethyl: O=C(CO)C(O)C(F)(F)F | CN=C(CO)C(O)C(F)(F)F + O | -0.094
- 2-thienyl: O=C(CO)C(O)c1cccs1 | CN=C(CO)C(O)c1cccs1 + O | -0.055
- ethyl: CCC(O)C(=O)CO | CCC(O)C(CO)=NC + O | 0.061
- isopropenyl: C=C(C)C(O)C(=O)CO | C=C(C)C(O)C(CO)=NC + O | 0.005

Proton affinity

substituent: molecule | product | proton affinity (eV)
- trifluoromethoxy: N=C(CC(N)=O)OCOC(F)(F)F | NC(=O)CC(=[NH2+])OCOC(F)(F)F | 9.774
- 4-fluorophenyl: N=C(CC(N)=O)OCc1ccc(F)cc1 | NC(=O)CC(=[NH2+])OCc1ccc(F)cc1 | 10.100
- chloromethyl: N=C(CC(N)=O)OCCCl | NC(=O)CC(=[NH2+])OCCCl | 9.905
- propynyl: CC#CCOC(=N)CC(N)=O | CC#CCOC(=[NH2+])CC(N)=O | 10.146
- H: COC(=N)CC(N)=O | COC(=[NH2+])CC(N)=O | 9.983
- acetamido: CC(=O)NCOC(=N)CC(N)=O | CC(=O)NCOC(=[NH2+])CC(N)=O | 10.256
- chloro: N=C(CC(N)=O)OCCl | NC(=O)CC(=[NH2+])OCCl | 9.805